**Reaction energies, calculated (isolated molecules, 298.15 K, machine-learned potential, ±3 kJ/mol)**

| reaction | reaction enthalpy (kJ/mol) |
| --- | --- |
| CC(=O)OC1CCC(C(=O)O)C1 + methane, C → CC(=O)OC1CCC(C)C1 + formic acid, O=CO | 41.9 |
| CC(=O)OC1CCC(C(=O)O)C1 + methylamine, CN → CNC(=O)C1CCC(OC(C)=O)C1 + water, O | -25.1 |
| CC(=O)OC1CCC(C(C)(C)C)C1 + methane, C → ethane, CC + CC(C)(C)C1CCC(OC=O)C1 | 44.4 |
| CC(=O)OC1CCC(C(C)(C)C)C1 + chlorine, ClCl → CC(=O)OC1(Cl)CCC(C(C)(C)C)C1 + hydrogen chloride, Cl | -124.3 |
| CC(=O)OC1CCC(C(F)(F)F)C1 + chlorine, ClCl → CC(=O)OC1(Cl)CCC(C(F)(F)F)C1 + hydrogen chloride, Cl | -122.6 |
| CC(=O)OC1CCC(C(F)(F)F)C1 + methane, C → ethane, CC + O=COC1CCC(C(F)(F)F)C1 | 42.0 |
| CC(=O)OC1CCC(C)C1 + chlorine, ClCl → CC(=O)OC1(Cl)CCC(C)C1 + hydrogen chloride, Cl | -123.6 |
| CC(=O)OC1CCC(C)C1 + methane, C → ethane, CC + CC1CCC(OC=O)C1 | 41.1 |